Computed conformers (isolated molecules, atoms numbered as in the SMILES, hydrogens last, machine-learned potential, ±0.1 kcal/mol):

C#CCC(=O)O/N=C/C(=O)OC

| conformer | shape | energy above the lowest (kcal/mol) |
| --- | --- | --- |
| 1 | C2-C3-C4-O5 -110°; C3-C4-O6-N7 8°; C4-O6-N7-C8 -176°; N7-C8-C9-O10 -179°; C8-C9-O11-C12 -180° | 0.00 |
| 2 | C2-C3-C4-O5 0°; C3-C4-O6-N7 180°; C4-O6-N7-C8 180°; N7-C8-C9-O10 -179°; C8-C9-O11-C12 -180° | 0.22 |
| 3 | C2-C3-C4-O5 -122°; C3-C4-O6-N7 -179°; C4-O6-N7-C8 -180°; N7-C8-C9-O10 -177°; C8-C9-O11-C12 -179° | 0.22 |
| 4 | C2-C3-C4-O5 -138°; C3-C4-O6-N7 177°; C4-O6-N7-C8 178°; N7-C8-C9-O10 179°; C8-C9-O11-C12 180° | 0.26 |

19
C#CCC(=O)O/N=C/C(=O)OC conformer 1, 0.00 kcal/mol
C 3.07 -0.61 -0.47
C 2.47 -0.74 0.56
C 1.76 -0.90 1.83
C 1.44 0.45 2.45
O 1.95 0.88 3.44
O 0.50 1.23 1.83
N -0.15 0.58 0.77
C -0.94 1.40 0.19
C -1.76 0.93 -0.95
O -2.51 1.68 -1.53
O -1.58 -0.35 -1.25
C -2.37 -0.81 -2.35
H 3.60 -0.49 -1.38
H 0.85 -1.46 1.67
H 2.39 -1.42 2.55
H -1.05 2.43 0.49
H -3.43 -0.70 -2.13
H -2.12 -1.86 -2.47
H -2.13 -0.25 -3.25

19
C#CCC(=O)O/N=C/C(=O)OC conformer 2, 0.22 kcal/mol
C 2.85 -4.21 -1.95
C 1.89 -3.68 -1.45
C 0.71 -3.06 -0.85
C 0.88 -1.57 -0.65
O 1.82 -0.90 -0.91
O -0.30 -1.11 -0.09
N -0.26 0.27 0.16
C -1.38 0.62 0.66
C -1.61 2.04 1.03
O -2.64 2.40 1.53
O -0.58 2.83 0.75
C -0.78 4.21 1.10
H 3.71 -4.66 -2.38
H -0.17 -3.22 -1.48
H 0.49 -3.51 0.12
H -2.19 -0.07 0.85
H -1.62 4.62 0.55
H 0.14 4.71 0.83
H -0.98 4.30 2.17

19
C#CCC(=O)O/N=C/C(=O)OC conformer 3, 0.22 kcal/mol
C 1.37 -3.92 -1.77
C 0.26 -3.46 -1.70
C -1.08 -2.90 -1.59
C -1.19 -1.83 -0.52
O -1.92 -1.85 0.42
O -0.32 -0.82 -0.83
N -0.34 0.22 0.11
C 0.49 1.11 -0.25
C 0.67 2.34 0.57
O 1.40 3.23 0.22
O -0.06 2.35 1.68
C 0.09 3.53 2.48
H 2.35 -4.32 -1.84
H -1.80 -3.68 -1.33
H -1.38 -2.46 -2.54
H 1.09 1.04 -1.15
H -0.54 3.38 3.35
H -0.23 4.40 1.91
H 1.13 3.66 2.77

19
C#CCC(=O)O/N=C/C(=O)OC conformer 4, 0.26 kcal/mol
C -0.78 -3.13 -3.11
C -0.78 -3.23 -1.91
C -0.78 -3.37 -0.45
C -0.10 -2.24 0.29
O 0.62 -2.36 1.22
O -0.49 -1.04 -0.27
N 0.06 0.06 0.41
C -0.31 1.12 -0.19
C 0.13 2.45 0.31
O -0.20 3.47 -0.25
O 0.88 2.38 1.41
C 1.31 3.65 1.91
H -0.78 -3.03 -4.16
H -1.81 -3.42 -0.09
H -0.28 -4.28 -0.15
H -0.94 1.12 -1.08
H 0.45 4.27 2.16
H 1.90 3.43 2.79
H 1.91 4.16 1.16

C#CCC(=O)O/N=C/C(N)=O

| conformer | shape | energy above the lowest (kcal/mol) |
| --- | --- | --- |
| 1 | C2-C3-C4-O5 -1°; C3-C4-O6-N7 -180°; C4-O6-N7-C8 179°; N7-C8-C9-N10 0°; C8-C9-N10-H16 1° | 0.00 |
| 2 | C2-C3-C4-O5 -120°; C3-C4-O6-N7 -179°; C4-O6-N7-C8 -180°; N7-C8-C9-N10 2°; C8-C9-N10-H16 -178° | 0.05 |
| 3 | C2-C3-C4-O5 -115°; C3-C4-O6-N7 1°; C4-O6-N7-C8 -177°; N7-C8-C9-N10 -10°; C8-C9-N10-H16 -178° | 0.89 |

17
C#CCC(=O)O/N=C/C(N)=O conformer 1, 0.00 kcal/mol
C 1.16 4.37 -1.48
C 0.49 3.38 -1.37
C -0.34 2.19 -1.25
C 0.30 1.11 -0.41
O 1.36 1.13 0.13
O -0.59 0.06 -0.35
N -0.10 -1.01 0.42
C -0.95 -1.95 0.46
C -0.61 -3.18 1.24
N 0.60 -3.17 1.84
O -1.41 -4.09 1.30
H 1.77 5.24 -1.56
H -1.31 2.43 -0.81
H -0.55 1.76 -2.24
H -1.91 -1.93 -0.04
H 1.20 -2.37 1.75
H 0.87 -3.96 2.39

17
C#CCC(=O)O/N=C/C(N)=O conformer 2, 0.05 kcal/mol
C 0.27 -3.28 2.09
C -0.45 -2.91 1.21
C -1.34 -2.45 0.15
C -1.36 -0.94 0.02
O -2.31 -0.23 0.15
O -0.09 -0.51 -0.29
N -0.01 0.88 -0.40
C 1.18 1.23 -0.70
C 1.47 2.69 -0.86
N 0.44 3.52 -0.62
O 2.59 3.04 -1.19
H 0.91 -3.62 2.87
H -1.03 -2.86 -0.81
H -2.37 -2.76 0.34
H 1.99 0.53 -0.85
H 0.58 4.50 -0.74
H -0.47 3.15 -0.39

17
C#CCC(=O)O/N=C/C(N)=O conformer 3, 0.89 kcal/mol
C -1.15 1.59 1.88
C -1.08 1.67 0.68
C -1.01 1.81 -0.77
C 0.42 1.91 -1.29
O 0.88 2.87 -1.82
O 1.23 0.81 -1.14
N 0.58 -0.28 -0.54
C 1.39 -1.25 -0.37
C 0.88 -2.49 0.27
N -0.36 -2.40 0.81
O 1.56 -3.50 0.28
H -1.21 1.53 2.94
H -1.50 0.96 -1.25
H -1.49 2.73 -1.09
H 2.43 -1.22 -0.67
H -0.74 -3.20 1.28
H -0.84 -1.52 0.83

C#CCC(=O)O/N=C\CCO

| conformer | shape | energy above the lowest (kcal/mol) |
| --- | --- | --- |
| 1 | C2-C3-C4-O5 -138°; C3-C4-O6-N7 169°; C4-O6-N7-C8 113°; N7-C8-C9-C10 -99°; C8-C9-C10-O11 72°; hydrogen bond O11-H···O5 2.16 Å | 0.00 |
| 2 | C2-C3-C4-O5 0°; C3-C4-O6-N7 -1°; C4-O6-N7-C8 180°; N7-C8-C9-C10 83°; C8-C9-C10-O11 61° | 0.22 |
| 3 | C2-C3-C4-O5 -1°; C3-C4-O6-N7 2°; C4-O6-N7-C8 -177°; N7-C8-C9-C10 -83°; C8-C9-C10-O11 -61° | 0.22 |
| 4 | C2-C3-C4-O5 109°; C3-C4-O6-N7 -7°; C4-O6-N7-C8 174°; N7-C8-C9-C10 -82°; C8-C9-C10-O11 -62° | 0.48 |
| 5 | C2-C3-C4-O5 111°; C3-C4-O6-N7 -8°; C4-O6-N7-C8 171°; N7-C8-C9-C10 84°; C8-C9-C10-O11 62° | 0.49 |

C#CCC(=O)O/N=C/Cc1ccccc1

| conformer | shape | energy above the lowest (kcal/mol) |
| --- | --- | --- |
| 1 | C2-C3-C4-O5 -111°; C3-C4-O6-N7 6°; C4-O6-N7-C8 -169°; N7-C8-C9-C10 -110°; C8-C9-C10-C11 60° | 0.00 |
| 2 | C2-C3-C4-O5 127°; C3-C4-O6-N7 -178°; C4-O6-N7-C8 -170°; N7-C8-C9-C10 -114°; C8-C9-C10-C11 -113° | 0.48 |
| 3 | C2-C3-C4-O5 -129°; C3-C4-O6-N7 178°; C4-O6-N7-C8 178°; N7-C8-C9-C10 -116°; C8-C9-C10-C11 -112° | 0.50 |
| 4 | C2-C3-C4-O5 0°; C3-C4-O6-N7 -179°; C4-O6-N7-C8 -179°; N7-C8-C9-C10 -117°; C8-C9-C10-C11 -105° | 0.58 |